Computed geometry (isolated molecules, Å, at the energy minimum)

Nc1ccc2c(c1)NC[C@H](C(=O)O[C@@H]1CCSCO1)C2, C14H18N2O3S

38
Nc1ccc2c(c1)NC[C@H](C(=O)O[C@@H]1CCSCO1)C2
C 3.7178 1.7236 2.0572
C 0.4925 -1.0309 -0.4584
C -0.2932 -2.2412 -0.9320
C -0.4808 0.0922 -0.0887
C -2.7322 -0.5088 -3.1087
H 0.3750 -3.0720 -1.1474
C -3.2389 1.6585 -2.2019
H 1.2251 1.1634 4.6441
H 2.9852 1.9356 1.2785
H -2.9028 -1.2828 -3.8484
H 2.9448 -0.5879 4.3103
H -3.8098 2.5768 -2.2241
H 4.6274 2.2854 1.8710
C -2.2698 1.4549 -1.2334
O 1.4074 -2.4471 1.2686
H 3.4320 -1.5258 2.1175
H -4.3405 0.2992 -4.9542
O 4.0768 0.3552 2.0233
H 1.4478 -1.0795 3.5101
H -2.0863 2.2312 -0.5004
S 3.0694 2.2614 3.6506
C -1.7588 -0.7076 -2.1260
H 0.9951 1.3083 2.9007
C 1.7168 1.0593 3.6795
H 1.1350 -0.6864 -1.2722
N -4.4878 0.8229 -4.1075
H -0.9739 -2.5584 -0.1331
N -0.9912 -1.8727 -2.1493
C 3.0162 -0.5257 2.1934
H 0.0656 1.0211 0.0752
H -0.9659 -0.1642 0.8593
H -4.7027 1.7845 -4.3127
C 1.3719 -1.3782 0.7117
O 2.1176 -0.3208 1.0795
C -1.5187 0.2838 -1.1664
C -3.4752 0.6643 -3.1557
C 2.2582 -0.3495 3.4977
H -1.4492 -2.6424 -2.6076

Rotational constants (GHz): 0.679, 0.136, 0.120

CCOc1nc(O)c(C(F)(F)CO)o1, C7H9F2NO4

23
CCOc1nc(O)c(C(F)(F)CO)o1
O 2.3056 -0.0829 -0.3137
C 0.4393 -2.6580 0.2931
C 0.9597 -0.1621 -0.2987
C -2.0671 2.5208 -0.8690
O -1.1268 -0.8056 -0.1307
H -2.6528 3.1216 1.1079
C 0.1920 -1.2408 -0.0393
H -3.0193 2.7607 -1.3314
O -2.1659 1.1052 -0.5928
H 2.3830 -2.8604 -0.5518
H -1.8303 4.3710 0.1666
F -0.0945 -3.4654 -0.6771
H 1.9371 -4.0838 0.6504
C -1.8479 3.3073 0.4001
N 0.1855 0.9491 -0.5534
C -1.0230 0.4834 -0.4374
H 2.5343 0.8252 -0.5332
C 1.9104 -3.0212 0.4191
H 2.8008 -1.4644 1.1251
H -1.2640 2.6770 -1.5859
O 2.5607 -2.3347 1.4548
H -0.8988 3.0414 0.8592
F -0.2182 -2.9833 1.4380

Rotational constants (GHz): 1.363, 0.399, 0.347

CSc1ccc(OCCF)c(C(C)=O)c1, C11H13FO2S

28
CSc1ccc(OCCF)c(C(C)=O)c1
C 0.2979 0.9402 -2.2309
F 2.7668 -2.8701 1.8987
C -0.6838 0.1684 0.2663
H 0.6896 1.2330 -3.1962
C -1.5160 0.7691 -0.6838
H 4.4533 -1.8510 1.5052
H 3.2888 -1.0658 2.6049
H 2.7649 -1.6110 -0.3430
C -0.6406 -1.0734 2.5749
H -0.1977 -1.9525 2.1125
H -4.0194 0.9744 -2.1754
O 1.4732 -0.5793 0.8989
C 2.7855 -0.9481 0.5249
S -2.0354 1.9129 -3.1757
H -2.5450 0.9112 -0.3918
H -1.3624 -1.3550 3.3352
C 0.6667 -0.0327 -0.0509
H 0.1768 -0.5141 3.0269
C -1.0487 1.1571 -1.9306
H 3.3866 -0.0651 0.2873
C 1.1451 0.3566 -1.3044
C -1.3471 -0.2160 1.5614
O -2.4836 0.1631 1.7726
H -4.3090 2.4412 -3.1265
H -3.6345 2.5774 -1.4934
C -3.6519 1.9734 -2.3976
C 3.3985 -1.6569 1.6971
H 2.1814 0.2130 -1.5667

Rotational constants (GHz): 0.975, 0.278, 0.222

CC(=O)c1cc2ccc(C(C)C)cc2o1, C13H14O2

29
CC(=O)c1cc2ccc(C(C)C)cc2o1
C -1.1217 -1.0090 -3.5353
H 1.0455 4.0680 2.5034
O -0.0067 2.3295 4.8415
H 1.1577 0.9453 -1.1761
C 0.1039 1.4302 2.6982
H -0.8873 -1.1730 -4.5871
H -1.8482 -1.7643 -3.2334
C 0.4720 0.3103 -0.6326
C -0.7100 -0.2296 1.4513
H 1.6256 4.1340 4.1900
C 0.7923 -2.4786 -2.8341
H 2.3802 3.0449 2.9939
H -1.5921 -0.0317 -3.4349
H 0.1131 -3.2646 -2.5026
C 0.1679 0.5540 0.6995
C -0.1402 -0.7800 -1.2358
H -2.0083 -1.9609 1.3816
H 1.7046 -2.5512 -2.2436
H -1.4980 -2.4311 -0.9756
C -1.0303 -1.5845 -0.4908
C 0.4743 2.4135 3.7293
O 0.6707 1.5698 1.4515
H 0.8518 -0.3544 -3.0478
H 1.0406 -2.6706 -3.8781
C 0.1439 -1.1033 -2.6848
C -0.7354 0.3642 2.7555
C -1.3235 -1.3281 0.8349
H -1.2889 0.0612 3.6266
C 1.4465 3.4901 3.3356

Rotational constants (GHz): 1.840, 0.275, 0.253